Enthalpies of homolysis of COC(=O)c1cnc(C=O)nc1 (computed, isolated molecules, 298.15 K, ±0.5 kcal/mol)

bond	radicals formed	enthalpy of homolysis (kcal/mol)
C-H	COC(=O)c1[c]nc(C=O)nc1 + hydrogen atom ([H])	107.9
C-C	CO[C]=O + O=Cc1nc[c]cn1	107.8
C-O	methoxy radical (C[O]) + O=[C]c1cnc(C=O)nc1	102.3
C-H	[CH2]OC(=O)c1cnc(C=O)nc1 + hydrogen atom ([H])	99.8
C-C	COC(=O)c1cn[c]nc1 + formyl radical ([CH]=O)	91.1
C-H	COC(=O)c1cnc([C]=O)nc1 + hydrogen atom ([H])	90.9
C-O	methyl radical ([CH3]) + [O]C(=O)c1cnc(C=O)nc1	90.5